Conformers, calculated (gas phase, atoms numbered as in the SMILES, hydrogens last, from a machine-learned potential, ±0.4 kJ/mol):

C[C@H](c1cccc(NN)c1)[C@H]1CC[C@@H]2NCC[C@H]2C1

conformer: shape | energy above the lowest (kJ/mol)
- 1: C1-C2-C3-C4 118°; C6-C7-N8-N9 156°; C7-N8-N9-H28 -33°; C1-C2-C11-C12 -177°; C2 on C11 equatorial; N15 on C14 equatorial; C17 on C18 equatorial | 0.0
- 2: C1-C2-C3-C4 -64°; C6-C7-N8-N9 -25°; C7-N8-N9-H28 84°; C1-C2-C11-C12 -179°; C2 on C11 equatorial; N15 on C14 equatorial; C17 on C18 equatorial | 0.2
- 3: C1-C2-C3-C4 -62°; C6-C7-N8-N9 25°; C7-N8-N9-H28 -85°; C1-C2-C11-C12 -178°; C2 on C11 equatorial; N15 on C14 equatorial; C17 on C18 equatorial | 0.2
- 4: C1-C2-C3-C4 118°; C6-C7-N8-N9 -157°; C7-N8-N9-H28 -84°; C1-C2-C11-C12 -179°; C2 on C11 equatorial; N15 on C14 equatorial; C17 on C18 equatorial | 0.7
- 5: C1-C2-C3-C4 -65°; C6-C7-N8-N9 -156°; C7-N8-N9-H28 -84°; C1-C2-C11-C12 -179°; C2 on C11 equatorial; N15 on C14 equatorial; C17 on C18 equatorial | 1.1

C[C@H](c1cccc(OC(=O)[C@H]2CCS2)c1)S(N)(=O)=O

- 1: C1-C2-C3-C4 138°; C6-C7-O8-C9 123°; C7-O8-C9-O10 -6°; O8-C9-C11-C12 173°; C1-C2-S16-N17 64° | 0.0
- 2: C1-C2-C3-C4 147°; C6-C7-O8-C9 -123°; C7-O8-C9-O10 -6°; O8-C9-C11-C12 175°; C1-C2-S16-N17 66° | 7.6
- 3: C1-C2-C3-C4 148°; C6-C7-O8-C9 -83°; C7-O8-C9-O10 -5°; O8-C9-C11-C12 175°; C1-C2-S16-N17 67° | 7.7
- 4: C1-C2-C3-C4 130°; C6-C7-O8-C9 -113°; C7-O8-C9-O10 -2°; O8-C9-C11-C12 178°; C1-C2-S16-N17 -61° | 9.6

C[C@H](c1cccc(OC(=O)[C@@H]2CCS2)c1)S(N)(=O)=O

- 1: C1-C2-C3-C4 -35°; C6-C7-O8-C9 -121°; C7-O8-C9-O10 5°; O8-C9-C11-C12 180°; C1-C2-S16-N17 -178° | 0.0
- 2: C1-C2-C3-C4 139°; C6-C7-O8-C9 122°; C7-O8-C9-O10 -8°; O8-C9-C11-C12 21°; C1-C2-S16-N17 65° | 0.4
- 3: C1-C2-C3-C4 -29°; C6-C7-O8-C9 -112°; C7-O8-C9-O10 -5°; O8-C9-C11-C12 28°; C1-C2-S16-N17 -173° | 3.6
- 4: C1-C2-C3-C4 -51°; C6-C7-O8-C9 117°; C7-O8-C9-O10 5°; O8-C9-C11-C12 -176°; C1-C2-S16-N17 -178° | 3.6
- 5: C1-C2-C3-C4 128°; C6-C7-O8-C9 61°; C7-O8-C9-O10 6°; O8-C9-C11-C12 -173°; C1-C2-S16-N17 -62° | 7.2

C[C@H](c1cccc(OC(=O)c2ccc[nH]2)c1)c1nn[nH]n1

- 1: C1-C2-C3-C4 110°; C6-C7-O8-C9 -120°; C7-O8-C9-O10 2°; O8-C9-C11-C12 1°; C1-C2-C17-N18 39° | 0.0
- 2: C1-C2-C3-C4 112°; C6-C7-O8-C9 64°; C7-O8-C9-O10 0°; O8-C9-C11-C12 1°; C1-C2-C17-N18 45° | 0.4
- 3: C1-C2-C3-C4 109°; C6-C7-O8-C9 76°; C7-O8-C9-O10 0°; O8-C9-C11-C12 1°; C1-C2-C17-N18 45° | 0.6
- 4: C1-C2-C3-C4 -66°; C6-C7-O8-C9 -60°; C7-O8-C9-O10 0°; O8-C9-C11-C12 -1°; C1-C2-C17-N18 46° | 1.0
- 5: C1-C2-C3-C4 -65°; C6-C7-O8-C9 -119°; C7-O8-C9-O10 1°; O8-C9-C11-C12 2°; C1-C2-C17-N18 50° | 1.0